Calculated conformers of COC/N=C/C=C\[S@](C)=O (isolated molecules, atoms numbered as in the SMILES, hydrogens last, from a machine-learned potential, ±0.1 kcal/mol):

conformer	shape	ΔE (kcal/mol)
1	C1-O2-C3-N4 -178°; O2-C3-N4-C5 2°; N4-C5-C6-C7 176°; C6-C7-S8-C9 -111°	0.00
2	C1-O2-C3-N4 179°; O2-C3-N4-C5 0°; N4-C5-C6-C7 23°; C6-C7-S8-C9 -96°	0.30
3	C1-O2-C3-N4 -67°; O2-C3-N4-C5 144°; N4-C5-C6-C7 -176°; C6-C7-S8-C9 121°	0.66
4	C1-O2-C3-N4 -71°; O2-C3-N4-C5 -140°; N4-C5-C6-C7 17°; C6-C7-S8-C9 -92°	0.81
5	C1-O2-C3-N4 69°; O2-C3-N4-C5 131°; N4-C5-C6-C7 178°; C6-C7-S8-C9 -118°	1.11